**Enthalpies of isomers, computed (gas phase, 298.15 K)**

C9H14O5 (±0.6 kcal/mol):

isomer: relative enthalpy (kcal/mol)
- C=C[C@H](CC(=O)O)OC(=O)CCOC: 25.0
- C=C[C@H](COC)OC(=O)CC(=O)OC: 38.0
- CC(=O)C[C@H](COC(C)=O)OC(C)=O: 0.0
- COC(=O)[C@H]1CCC[C@H](C(=O)OO)C1: 53.5
- C=C[C@H](CCO)OC(=O)CCC(=O)O: 11.4
- COC(=O)C[C@H](CC(C)=O)OC(C)=O: 2.5

C12H11N (±0.2 kcal/mol):

- CC#C/C=C\C=C\c1ccncc1: 0.0
- CC#C/C=C/C=C\c1ccncc1: 2.9
- CC#C/C=C\C=C/c1ccncc1: 2.7
- CC#C/C=C/C=C/c1ccncc1: 0.4